Heats of reaction, computed (gas phase, 298.15 K, machine-learned potential, ±4 kJ/mol)

reaction: reaction enthalpy (kJ/mol), Gibbs energy of reaction (kJ/mol)
CSCNS(=O)(=O)c1cccc(Cl)c1 + chlorine (ClCl) -> CSCNS(=O)(=O)c1cccc(Cl)c1Cl + hydrogen chloride (Cl): -102.9, -99.0
CSCNS(=O)(=O)c1cccc(F)c1 + chlorine (ClCl) -> CSC(Cl)NS(=O)(=O)c1cccc(F)c1 + hydrogen chloride (Cl): -121.7, -117.7
CSCNS(=O)(=O)c1cccc(N(C)C)c1 + nitric acid (O[N+](=O)[O-]) -> CSCNS(=O)(=O)c1cccc(N(C)C)c1[N+](=O)[O-] + water (O): -86.5, -76.6
CSCNS(=O)(=O)c1cccc(NC(C)=O)c1 + water (O) -> acetic acid (CC(=O)O) + CSCNS(=O)(=O)c1cccc(N)c1: 3.1, -3.5
CSCNS(=O)(=O)c1cccc(O)c1 + nitric acid (O[N+](=O)[O-]) -> CSCNS(=O)(=O)c1ccc([N+](=O)[O-])c(O)c1 + water (O): -130.1, -121.5
CSCNS(=O)(=O)c1cccc(OC(C)=O)c1 + chlorine (ClCl) -> CSCNS(=O)(=O)c1cccc(OC(=O)CCl)c1 + hydrogen chloride (Cl): -91.2, -87.2